Calculated forces (eV/Å, ±0.009) and positions (Å), distorted molecules. Atoms in the order of the SMILES, hydrogens last

COC(=O)c1ccc(SC)cc1:

Energy above the relaxed shape: 0.309 eV

{"atoms": ["C", "O", "C", "O", "C", "C", "C", "C", "S", "C", "C", "C", "H", "H", "H", "H", "H", "H", "H", "H", "H", "H"],
 "forces": [[-0.813, 0.234, -1.372], [-0.356, 0.404, 0.349], [1.504, 1.327, 1.317], [0.141, -2.502, -1.076], [-1.564, 2.461, 0.504], [0.059, -0.593, -0.222], [1.182, -1.307, -0.153], [0.239, 0.948, 0.591], [-0.057, -0.263, -0.186], [-0.349, 1.465, -0.885], [0.512, -0.393, 0.772], [-0.357, -0.376, -0.746], [0.228, 0.277, 0.521], [0.314, -0.148, -0.144], [-0.136, -0.392, 0.431], [-0.385, 0.856, 0.165], [-0.504, -0.156, -0.344], [0.89, -0.943, 0.272], [-0.386, 0.049, 0.624], [-0.217, -0.33, 0.092], [0.233, -0.562, -0.336], [-0.176, -0.057, -0.175]],
 "positions": [[-3.6, 1.622, -2.087], [-2.541, 0.765, -1.701], [-1.828, 1.283, -0.706], [-2.013, 2.407, -0.207], [-0.675, 0.357, -0.315], [0.175, 0.82, 0.687], [1.214, 0.037, 1.112], [1.417, -1.235, 0.493], [2.722, -2.332, 0.911], [3.635, -1.451, 2.166], [0.554, -1.644, -0.521], [-0.5, -0.862, -0.891], [-4.11, 1.11, -2.921], [-3.243, 2.596, -2.418], [-4.29, 1.854, -1.292], [0.039, 1.762, 1.147], [1.919, 0.389, 1.875], [4.483, -2.016, 2.424], [3.036, -1.27, 3.03], [4.008, -0.489, 1.778], [0.661, -2.614, -0.945], [-1.177, -1.202, -1.65]]}

C#CCc1ccc(-c2ccc(C(F)(F)F)cc2)[nH]1:

Energy above the relaxed shape: 6.273 eV

{"atoms": ["C", "C", "C", "C", "C", "C", "C", "C", "C", "C", "C", "C", "F", "F", "F", "C", "C", "N", "H", "H", "H", "H", "H", "H", "H", "H", "H", "H"],
 "forces": [[-4.75, -0.705, 9.64], [4.235, 1.148, -10.139], [-0.367, 0.686, 2.164], [2.601, -9.136, -2.4], [-2.554, 0.07, 11.541], [-0.041, 1.764, -3.45], [1.777, -3.846, 1.61], [-0.064, 0.071, 10.571], [-0.072, 10.843, -3.573], [-1.786, -2.378, 0.502], [2.587, -3.269, -2.849], [-2.366, 4.969, -1.257], [0.864, -1.05, 1.845], [-1.413, -1.532, 0.831], [1.772, -0.97, -0.806], [-1.048, -2.888, -0.884], [0.027, 1.956, -6.846], [-0.183, 10.045, -11.85], [0.601, -0.189, -1.327], [0.063, -0.35, 0.984], [0.125, 0.305, 0.002], [0.291, 1.637, -2.22], [-0.175, -0.127, 1.108], [-0.136, -6.772, -4.331], [0.627, 0.925, 1.942], [0.172, 0.508, 1.113], [0.535, -0.883, 4.324], [-1.325, -0.832, 3.754]],
 "positions": [[1.823, -4.144, -1.507], [1.224, -4.272, -0.303], [0.619, -4.158, 0.97], [0.251, -2.701, 1.416], [-0.025, -2.142, 2.506], [-0.353, -0.795, 2.363], [-0.243, -0.516, 0.956], [-0.265, 0.69, 0.087], [-0.433, 0.614, -1.16], [-0.479, 1.972, -1.872], [-0.632, 3.173, -1.097], [-0.546, 4.379, -1.906], [-1.05, 4.377, -3.2], [0.641, 5.074, -2.044], [-1.46, 5.297, -1.256], [-0.382, 3.189, 0.293], [-0.311, 1.921, 0.94], [0.228, -1.868, 0.525], [2.174, -4.273, -2.469], [1.419, -4.492, 1.604], [-0.223, -4.855, 1.074], [-0.137, -2.765, 3.514], [-0.663, 0.007, 2.983], [-0.426, -0.189, -1.634], [-0.698, 1.857, -2.999], [-0.441, 4.157, 0.713], [-0.22, 2.076, 1.913], [0.629, -1.89, -0.544]]}